Conformers, calculated (isolated molecules, atoms numbered as in the SMILES, hydrogens last, ±0.4 kJ/mol)

**C(#C[C@H]1CC[C@H]2CCCCC[C@H]2C1)c1cccc2ccccc12**

conformer: shape | relative energy (kJ/mol)
- 1: C2 on C3 equatorial; C7 on C6 axial; C11 on C12 equatorial | 0.00
- 2: differs in other angles | 3.98
- 3: differs in other angles | 11.43
- 4: differs in other angles | 15.57
- 5: differs in other angles | 15.62

**C(#C[C@H]1CC[C@H]2CCCCC[C@@H]2C1)c1cccc2ccccc12**

- 1: differs in other angles | 0.00
- 2: differs in other angles | 1.83
- 3: differs in other angles | 4.23
- 4: differs in other angles | 13.85
- 5: differs in other angles | 16.74

**C(#C[C@H]1CC[C@@H]2CCCCC[C@@H]2C1)c1cccc2ccccc12**

- 1: C2 on C3 equatorial; C7 on C6 equatorial; C11 on C12 axial | 0.00
- 2: C2 on C3 equatorial; C7 on C6 equatorial; C11 on C12 axial | 4.85
- 3: C2 on C3 axial; C7 on C6 axial; C11 on C12 equatorial | 5.00
- 4: differs in other angles | 6.43
- 5: differs in other angles | 7.74

**N#CN(B(O)O)c1nnc(C(=O)CN(O)COc2cccnc2)s1**

- 1: C2-N3-B4-O5 0°; N3-B4-O5-H25 180°; N3-B4-O6-H26 0°; C2-N3-C7-N8 -180°; N9-C10-C11-O12 178°; hydrogen bond O6-H···N8 1.88 Å | 0.00
- 2: C2-N3-B4-O5 -180°; N3-B4-O5-H25 180°; N3-B4-O6-H26 0°; C2-N3-C7-N8 1°; N9-C10-C11-O12 -177°; hydrogen bond O15-H···O12 2.21 Å | 14.04
- 3: C2-N3-B4-O5 0°; N3-B4-O5-H25 0°; N3-B4-O6-H26 -180°; C2-N3-C7-N8 0°; N9-C10-C11-O12 178° | 18.26
- 4: C2-N3-B4-O5 -180°; N3-B4-O5-H25 -179°; N3-B4-O6-H26 0°; C2-N3-C7-N8 1°; N9-C10-C11-O12 -176° | 25.68
- 5: C2-N3-B4-O5 -171°; N3-B4-O5-H25 10°; N3-B4-O6-H26 1°; C2-N3-C7-N8 20°; N9-C10-C11-O12 178° | 48.65